Electron affinities of radicals, computed (isolated molecules, 298.15 K, machine-learned potential, ±0.6 kcal/mol):

radical	anion	electron affinity (kcal/mol)
c1ccc(CC2C[N]CCO2)cc1	c1ccc(CC2C[N-]CCO2)cc1	24.5